Bonds broken and formed (computed, isolated molecules, 298.15 K, bond dissociation enthalpies in kJ/mol, machine-learned potential, ±3 kJ/mol)

COc1ccc(CC(=O)C(=O)CC#N)cc1 + hydrogen chloride (Cl) → COc1ccc(CC(=O)C(=O)Cl)cc1 + acetonitrile (CC#N): ΔH 1.5 kJ/mol
  broken: C-C in COc1ccc(CC(=O)C(=O)CC#N)cc1 307.8, Cl-H in hydrogen chloride (Cl) 431.1
  formed: C-Cl in COc1ccc(CC(=O)C(=O)Cl)cc1 334.3, C-H in acetonitrile (CC#N) 403.1